Bonds broken and formed, computed (gas phase, 298.15 K, bond dissociation enthalpies in kJ/mol, ±2 kJ/mol)

C=Cc1cc(F)[nH]n1 + bromine, BrBr -> Fc1cc(Br)n[nH]1 + C=CBr; broken C-C in C=Cc1cc(F)[nH]n1 510.3, Br-Br in bromine, BrBr 192.5; formed C-Br in Fc1cc(Br)n[nH]1 351.4, C-Br in C=CBr 333.9; ΔH 702.8 - 685.3 = 17.5 kJ/mol